Conformers, calculated (gas phase, atoms numbered as in the SMILES, hydrogens last, from a machine-learned potential, ±0.4 kJ/mol)

CCOC(=O)/C=C\c1ccccc1

| conformer | shape | ΔE (kJ/mol) |
| --- | --- | --- |
| 1 | C1-C2-O3-C4 -179°; C2-O3-C4-O5 0°; O3-C4-C6-C7 -179°; C6-C7-C8-C9 -180° | 0.0 |
| 2 | C1-C2-O3-C4 83°; C2-O3-C4-O5 2°; O3-C4-C6-C7 178°; C6-C7-C8-C9 6° | 0.6 |
| 3 | C1-C2-O3-C4 -82°; C2-O3-C4-O5 -1°; O3-C4-C6-C7 -178°; C6-C7-C8-C9 -159° | 1.1 |
| 4 | C1-C2-O3-C4 -177°; C2-O3-C4-O5 -6°; O3-C4-C6-C7 -43°; C6-C7-C8-C9 -40° | 1.6 |
| 5 | C1-C2-O3-C4 -86°; C2-O3-C4-O5 3°; O3-C4-C6-C7 35°; C6-C7-C8-C9 42° | 3.9 |

O=CCO[C@]1(Cc2nn[nH]n2)CC[C@H](O)C[C@]1(F)CCCO

| conformer | shape | ΔE (kJ/mol) |
| --- | --- | --- |
| 1 | O1-C2-C3-O4 -163°; C2-C3-O4-C5 -158°; C3-O4-C5-C6 69°; O4-C5-C6-C7 34°; C5-C6-C7-N8 -72°; O4 on C5 axial; C6 on C5 equatorial; O15 on C14 equatorial; F18 on C17 axial; C19 on C17 equatorial | 0.0 |
| 2 | O1-C2-C3-O4 -172°; C2-C3-O4-C5 -176°; C3-O4-C5-C6 71°; O4-C5-C6-C7 -96°; C5-C6-C7-N8 86°; O4 on C5 axial; C6 on C5 equatorial; O15 on C14 equatorial; F18 on C17 axial; C19 on C17 equatorial | 3.6 |
| 3 | O1-C2-C3-O4 -165°; C2-C3-O4-C5 -159°; C3-O4-C5-C6 68°; O4-C5-C6-C7 36°; C5-C6-C7-N8 -64°; O4 on C5 axial; C6 on C5 equatorial; O15 on C14 equatorial; F18 on C17 axial; C19 on C17 equatorial | 4.7 |
| 4 | O1-C2-C3-O4 174°; C2-C3-O4-C5 -169°; C3-O4-C5-C6 -49°; O4-C5-C6-C7 -62°; C5-C6-C7-N8 -96°; O4 on C5 equatorial; C6 on C5 axial; O15 on C14 axial; F18 on C17 equatorial; C19 on C17 axial | 9.1 |
| 5 | O1-C2-C3-O4 -169°; C2-C3-O4-C5 -177°; C3-O4-C5-C6 66°; O4-C5-C6-C7 -99°; C5-C6-C7-N8 -87°; O4 on C5 axial; C6 on C5 equatorial; O15 on C14 equatorial; F18 on C17 axial; C19 on C17 equatorial | 15.8 |

O=CCO[C@]1(Cc2nn[nH]n2)CC[C@H](O)C[C@@]1(F)CCCO

| conformer | shape | ΔE (kJ/mol) |
| --- | --- | --- |
| 1 | O1-C2-C3-O4 -6°; C2-C3-O4-C5 139°; C3-O4-C5-C6 -53°; O4-C5-C6-C7 -38°; C5-C6-C7-N8 112°; O4 on C5 axial; C6 on C5 equatorial; O15 on C14 equatorial; F18 on C17 equatorial; C19 on C17 axial | 0.0 |
| 2 | O1-C2-C3-O4 -171°; C2-C3-O4-C5 -177°; C3-O4-C5-C6 58°; O4-C5-C6-C7 56°; C5-C6-C7-N8 107°; O4 on C5 axial; C6 on C5 equatorial; O15 on C14 equatorial; F18 on C17 equatorial; C19 on C17 axial | 0.5 |
| 3 | O1-C2-C3-O4 -160°; C2-C3-O4-C5 -162°; C3-O4-C5-C6 63°; O4-C5-C6-C7 52°; C5-C6-C7-N8 -74°; O4 on C5 axial; C6 on C5 equatorial; O15 on C14 equatorial; F18 on C17 equatorial; C19 on C17 axial | 3.8 |
| 4 | O1-C2-C3-O4 7°; C2-C3-O4-C5 -133°; C3-O4-C5-C6 -51°; O4-C5-C6-C7 -162°; C5-C6-C7-N8 65°; O4 on C5 axial; C6 on C5 equatorial; O15 on C14 equatorial; F18 on C17 equatorial; C19 on C17 axial | 10.3 |
| 5 | O1-C2-C3-O4 179°; C2-C3-O4-C5 -168°; C3-O4-C5-C6 75°; O4-C5-C6-C7 -159°; C5-C6-C7-N8 -109°; O4 on C5 axial; C6 on C5 equatorial; O15 on C14 equatorial; F18 on C17 equatorial; C19 on C17 axial | 14.3 |

O=CCO[C@]1(Cc2nn[nH]n2)CC[C@@H](O)C[C@]1(F)CCCO

| conformer | shape | ΔE (kJ/mol) |
| --- | --- | --- |
| 1 | O1-C2-C3-O4 160°; C2-C3-O4-C5 160°; C3-O4-C5-C6 -59°; O4-C5-C6-C7 -50°; C5-C6-C7-N8 88°; O4 on C5 equatorial; C6 on C5 axial; O15 on C14 equatorial; F18 on C17 equatorial; C19 on C17 axial | 0.0 |
| 2 | O1-C2-C3-O4 158°; C2-C3-O4-C5 159°; C3-O4-C5-C6 -58°; O4-C5-C6-C7 -51°; C5-C6-C7-N8 84°; O4 on C5 equatorial; C6 on C5 axial; O15 on C14 equatorial; F18 on C17 equatorial; C19 on C17 axial | 1.3 |
| 3 | O1-C2-C3-O4 -159°; C2-C3-O4-C5 -160°; C3-O4-C5-C6 67°; O4-C5-C6-C7 38°; C5-C6-C7-N8 -70°; O4 on C5 axial; C6 on C5 equatorial; O15 on C14 axial; F18 on C17 axial; C19 on C17 equatorial | 13.5 |
| 4 | O1-C2-C3-O4 176°; C2-C3-O4-C5 148°; C3-O4-C5-C6 -57°; O4-C5-C6-C7 -51°; C5-C6-C7-N8 -90°; O4 on C5 equatorial; C6 on C5 axial; O15 on C14 equatorial; F18 on C17 equatorial; C19 on C17 axial | 13.6 |
| 5 | O1-C2-C3-O4 -147°; C2-C3-O4-C5 72°; C3-O4-C5-C6 45°; O4-C5-C6-C7 -81°; C5-C6-C7-N8 -67°; O4 on C5 equatorial; C6 on C5 axial; O15 on C14 equatorial; F18 on C17 equatorial; C19 on C17 axial | 18.1 |